Enthalpies of isomers, computed (isolated molecules, 298.15 K)

C10H12N2O (±1 kJ/mol)

| isomer | ΔH relative to the lowest isomer listed (kJ/mol) |
| --- | --- |
| CC(=O)N[C@H]1C=C[C@@H](CC#N)C=C1 | 0.0 |
| CC(=O)N[C@H]1C=C[C@H](CC#N)C=C1 | 10.9 |

C17H25BrN2OS (±1.3 kJ/mol)

| isomer | ΔH relative to the lowest isomer listed (kJ/mol) |
| --- | --- |
| C[C@@]12CCCCOC[C@H]1[C@H](SCNc1ncccc1Br)CC2 | 0.0 |
| C[C@@]12CCCCOC[C@@H]1[C@@H](SCNc1ncccc1Br)CC2 | 4.9 |
| C[C@@]12CCCCOC[C@@H]1[C@H](SCNc1ncccc1Br)CC2 | 5.9 |
| C[C@@]12CCCCOC[C@H]1[C@@H](SCNc1ncccc1Br)CC2 | 11.1 |

C11H10 (±0.9 kJ/mol)

| isomer | ΔH relative to the lowest isomer listed (kJ/mol) |
| --- | --- |
| C#C/C=C/c1ccc(C)cc1 | 0.0 |
| C#C/C=C\c1ccc(C)cc1 | 3.0 |

C9H11NO (±0.9 kJ/mol)

| isomer | ΔH relative to the lowest isomer listed (kJ/mol) |
| --- | --- |
| C#C[C@@H](C=C)N/C=C\C(C)=O | 0.0 |
| C#C[C@@H](C=C)N/C=C/C(C)=O | 15.6 |

C9H10O2 (±2 kJ/mol)

| isomer | ΔH relative to the lowest isomer listed (kJ/mol) |
| --- | --- |
| CC(=O)/C=C/Cc1ccco1 | 0.0 |
| CO/C=C/Oc1ccccc1 | 42.0 |
| O=C[C@@H]1CC[C@H]1c1ccco1 | 45.4 |
| C#C/C=C/C(=O)CCC(C)=O | 98.2 |
| C=C(C)c1ccc([C@@H]2CO2)o1 | 98.9 |
| CC#CC(=O)CC(=O)C1CC1 | 141.3 |
| c1ccc(C2COOC2)cc1 | 164.1 |
| C#CC(=O)CC(=O)C1CCC1 | 169.3 |

C6H6O4 (±1.9 kJ/mol)

| isomer | ΔH relative to the lowest isomer listed (kJ/mol) |
| --- | --- |
| O=C(O)c1ccc(CO)o1 | 0.0 |
| CC(=O)Oc1ccc(O)o1 | 39.3 |
| COc1ccoc1C(=O)O | 54.4 |
| COc1cc(C=O)c(O)o1 | 85.4 |

C5H5F2N3O2S (±1 kJ/mol)

| isomer | ΔH relative to the lowest isomer listed (kJ/mol) |
| --- | --- |
| O/N=C\c1sncc1N(O)C(F)F | 0.0 |
| O/N=C/c1sncc1N(O)C(F)F | 2.5 |

C13H14BrF (±1 kJ/mol)

| isomer | ΔH relative to the lowest isomer listed (kJ/mol) |
| --- | --- |
| C=C[C@@H](Br)C[C@@H](C=C)c1ccc(F)cc1 | 0.0 |
| C=C[C@@H](Br)C[C@H](C=C)c1ccc(F)cc1 | 1.8 |